Isomers of C8H14N2O3, calculated (isolated molecules, 298.15 K, from a machine-learned potential, ±0.01 eV)

isomer: enthalpy above the lowest of these (eV)
CC(=O)O[C@@H]1CCC[C@@H](C(N)=O)N1: 0.000
CC(=O)O[C@@H]1CCC[C@H](C(N)=O)N1: 0.107